**Effects of one substituent, calculated (isolated molecules, 298.15 K, ±0.02 eV)**

Bond dissociation enthalpy

substituent	molecule	product	bond dissociation enthalpy (eV)
methyl	CCC(=O)Nc1cccc(C#N)c1	CCC(=O)[N]c1cccc(C#N)c1 + [H]	4.249
H	CC(=O)Nc1cccc(C#N)c1	CC(=O)[N]c1cccc(C#N)c1 + [H]	4.257
ethyl	CCCC(=O)Nc1cccc(C#N)c1	CCCC(=O)[N]c1cccc(C#N)c1 + [H]	4.265
carboxy	N#Cc1cccc(NC(=O)CC(=O)O)c1	N#Cc1cccc([N]C(=O)CC(=O)O)c1 + [H]	4.333
chloro	N#Cc1cccc(NC(=O)CCl)c1	N#Cc1cccc([N]C(=O)CCl)c1 + [H]	4.349
nitro	N#Cc1cccc(NC(=O)C[N+](=O)[O-])c1	N#Cc1cccc([N]C(=O)C[N+](=O)[O-])c1 + [H]	4.357
ethynyl	C#CCC(=O)Nc1cccc(C#N)c1	C#CCC(=O)[N]c1cccc(C#N)c1 + [H]	4.358
aminomethyl	N#Cc1cccc(NC(=O)CCN)c1	N#Cc1cccc([N]C(=O)CCN)c1 + [H]	4.384
methylthio	CSCC(=O)Nc1cccc(C#N)c1	CSCC(=O)[N]c1cccc(C#N)c1 + [H]	4.391
acetoxy	CC(=O)OCC(=O)Nc1cccc(C#N)c1	CC(=O)OCC(=O)[N]c1cccc(C#N)c1 + [H]	4.409
methoxycarbonyl	COC(=O)CC(=O)Nc1cccc(C#N)c1	COC(=O)CC(=O)[N]c1cccc(C#N)c1 + [H]	4.419
methoxy	COCC(=O)Nc1cccc(C#N)c1	COCC(=O)[N]c1cccc(C#N)c1 + [H]	4.433

substituent	molecule	product	bond dissociation enthalpy (eV)
dimethylphosphino	CP(C)c1ccc(F)[nH]1	CP(C)c1c[c]c(F)[nH]1 + [H]	5.226
allyl	C=CCc1ccc(F)[nH]1	C=CCc1c[c]c(F)[nH]1 + [H]	5.250
methoxy	COc1ccc(F)[nH]1	COc1c[c]c(F)[nH]1 + [H]	5.251
ethyl	CCc1ccc(F)[nH]1	CCc1c[c]c(F)[nH]1 + [H]	5.252
H	Fc1ccc[nH]1	Fc1[c]cc[nH]1 + [H]	5.255
hydroxymethyl	OCc1ccc(F)[nH]1	OCc1c[c]c(F)[nH]1 + [H]	5.259
acetamido	CC(=O)Nc1ccc(F)[nH]1	CC(=O)Nc1c[c]c(F)[nH]1 + [H]	5.263
formyl	O=Cc1ccc(F)[nH]1	O=Cc1c[c]c(F)[nH]1 + [H]	5.264
acetoxy	CC(=O)Oc1ccc(F)[nH]1	CC(=O)Oc1c[c]c(F)[nH]1 + [H]	5.265
carboxy	O=C(O)c1ccc(F)[nH]1	O=C(O)c1c[c]c(F)[nH]1 + [H]	5.267
methylsulfonyl	CS(=O)(=O)c1ccc(F)[nH]1	CS(=O)(=O)c1c[c]c(F)[nH]1 + [H]	5.270

Proton affinity

substituent	molecule	product	proton affinity (eV)
nitro	CN(C)c1cccnc1[N+](=O)[O-]	CN(C)c1ccc[nH+]c1[N+](=O)[O-]	9.554
trifluoromethyl	CN(C)c1cccnc1C(F)(F)F	CN(C)c1ccc[nH+]c1C(F)(F)F	9.670
carboxy	CN(C)c1cccnc1C(=O)O	CN(C)c1ccc[nH+]c1C(=O)O	9.846
formyl	CN(C)c1cccnc1C=O	CN(C)c1ccc[nH+]c1C=O	9.931
acetoxy	CC(=O)Oc1ncccc1N(C)C	CC(=O)Oc1[nH+]cccc1N(C)C	9.937
amino	CN(C)c1cccnc1N	CN(C)c1ccc[nH+]c1N	10.032
carbamoyl	CN(C)c1cccnc1C(N)=O	CN(C)c1ccc[nH+]c1C(N)=O	10.054
tert-butyl	CN(C)c1cccnc1C(C)(C)C	CN(C)c1ccc[nH+]c1C(C)(C)C	10.132
methoxycarbonyl	COC(=O)c1ncccc1N(C)C	COC(=O)c1[nH+]cccc1N(C)C	10.156
dimethylamino	CN(C)c1cccnc1N(C)C	CN(C)c1ccc[nH+]c1N(C)C	10.198
phenyl	CN(C)c1cccnc1-c1ccccc1	CN(C)c1ccc[nH+]c1-c1ccccc1	10.206
benzyl	CN(C)c1cccnc1Cc1ccccc1	CN(C)c1ccc[nH+]c1Cc1ccccc1	10.284